Enthalpies of homolysis, calculated (gas phase, 298.15 K, ±0.5 kcal/mol)

**CC(=O)CSCBr**

bond	radicals formed	enthalpy of homolysis (kcal/mol)
C-C	[CH3] + O=[C]CSCBr	85.0
C-C	C[C]=O + [CH2]SCBr	77.4
C-S	[CH2]C(C)=O + [S]CBr	70.0
C-S	CC(=O)C[S] + [CH2]Br	74.3
C-Br	[CH2]SCC(C)=O + [Br]	63.1
C-H	[CH2]C(=O)CSCBr + [H]	96.3
C-H	CC(=O)[CH]SCBr + [H]	86.7
C-H	CC(=O)CS[CH]Br + [H]	95.0

**NCCN=CCC=O**

bond	radicals formed	enthalpy of homolysis (kcal/mol)
C-N	[NH2] + [CH2]CN=CCC=O	87.2
C-C	[CH2]N + [CH2]N=CCC=O	72.2
C-N	[CH2]CN + [N]=CCC=O	77.4
C-C	[CH]=NCCN + [CH2]C=O	82.7
C-C	[CH2]C=NCCN + [CH]=O	71.5
N-H	[NH]CCN=CCC=O + [H]	100.4
C-H	N[CH]CN=CCC=O + [H]	91.3
C-H	NC[CH]N=CCC=O + [H]	87.2
C-H	NCCN=[C]CC=O + [H]	97.2
C-H	NCCN=C[CH]C=O + [H]	84.6
C-H	NCCN=CC[C]=O + [H]	88.8

**N#CCC1CC=CCC1**

bond	radicals formed	enthalpy of homolysis (kcal/mol)
C-C	[C]#N + [CH2]C1CC=CCC1	121.9
C-C	[CH2]C#N + [CH]1CC=CCC1	83.4
C-H	N#C[CH]C1CC=CCC1 + [H]	93.6
C-H	N#CC[C]1CC=CCC1 + [H]	98.4
C-H	N#CCC1[CH]C=CCC1 + [H]	84.6
C-H	N#CCC1C[C]=CCC1 + [H]	109.9
C-H	N#CCC1CC=[C]CC1 + [H]	109.8
C-H	N#CCC1C[CH]C=CC1 + [H]	84.1
C-H	N#CCC1[CH]CC=CC1 + [H]	99.4

**CN(C)C1COCC1F**

bond	radicals formed	enthalpy of homolysis (kcal/mol)
C-N	[CH3] + C[N]C1COCC1F	78.3
C-N	C[N]C + FC1[CH]COC1	78.4
C-F	CN(C)C1[CH]COC1 + [F]	112.8
C-H	[CH2]N(C)C1COCC1F + [H]	93.7
C-H	CN(C)[C]1COCC1F + [H]	89.9
C-H	CN(C)C1[CH]OCC1F + [H]	93.9
C-H	CN(C)C1CO[CH]C1F + [H]	93.8
C-H	CN(C)C1COC[C]1F + [H]	100.9

**CN=C(CN)N(C)C**

bond	radicals formed	enthalpy of homolysis (kcal/mol)
C-N	[CH3] + CN(C)C(=[N])CN	73.5
C-C	CN=[C]N(C)C + [CH2]N	77.2
C-N	[CH2]C(=NC)N(C)C + [NH2]	76.6
C-N	CN=[C]CN + C[N]C	81.9
C-N	C[N]C(CN)=NC + [CH3]	73.9
C-H	[CH2]N=C(CN)N(C)C + [H]	86.6
C-H	CN=C([CH]N)N(C)C + [H]	79.6
N-H	CN=C(C[NH])N(C)C + [H]	99.1
C-H	[CH2]N(C)C(CN)=NC + [H]	90.4

**CC(=O)CC=S**

bond	radicals formed	enthalpy of homolysis (kcal/mol)
C-C	[CH3] + O=[C]CC=S	84.7
C-C	C[C]=O + [CH2]C=S	62.7
C-C	[CH2]C(C)=O + [CH]=S	78.2
C-H	[CH2]C(=O)CC=S + [H]	96.3
C-H	CC(=O)[CH]C=S + [H]	78.7
C-H	CC(=O)C[C]=S + [H]	91.6

**NCC1CCNC1**

bond	radicals formed	enthalpy of homolysis (kcal/mol)
C-N	[NH2] + [CH2]C1CCNC1	85.7
C-C	[CH2]N + [CH]1CCNC1	79.6
N-H	[NH]CC1CCNC1 + [H]	98.7
C-H	N[CH]C1CCNC1 + [H]	90.5
C-H	NC[C]1CCNC1 + [H]	96.1
C-H	NCC1[CH]CNC1 + [H]	96.8
C-H	NCC1C[CH]NC1 + [H]	90.3
N-H	NCC1CC[N]C1 + [H]	91.6
C-H	NCC1[CH]NCC1 + [H]	90.5

**CC(C)CC(=O)N(C)C**

bond	radicals formed	enthalpy of homolysis (kcal/mol)
C-C	[CH3] + C[CH]CC(=O)N(C)C	88.7
C-C	C[CH]C + [CH2]C(=O)N(C)C	85.0
C-C	[CH2]C(C)C + CN(C)[C]=O	85.1
C-N	CC(C)C[C]=O + C[N]C	89.8
C-N	C[N]C(=O)CC(C)C + [CH3]	88.2
C-H	[CH2]C(C)CC(=O)N(C)C + [H]	101.6
C-H	C[C](C)CC(=O)N(C)C + [H]	96.7
C-H	CC(C)[CH]C(=O)N(C)C + [H]	94.9
C-H	[CH2]N(C)C(=O)CC(C)C + [H]	91.6